**Bonds broken and formed, calculated (gas phase, 298.15 K, bond dissociation enthalpies in kcal/mol, from a machine-learned potential, ±0.6 kcal/mol)**

OCC(CO)c1ccccc1 + CCl → CCO + OCC(Cl)c1ccccc1
Broken: C-C in OCC(CO)c1ccccc1 76.6, C-Cl in CCl 83.6
Formed: C-C in CCO 87.0, C-Cl in OCC(Cl)c1ccccc1 75.3
ΔH = 160.2 - 162.3 = -2.1 kcal/mol